**Enthalpies of homolysis, calculated (gas phase, 298.15 K, ±0.5 kcal/mol)**

**FC(F)(F)C1CSCS1**

bond,radicals formed,enthalpy of homolysis (kcal/mol)
C-F,fluorine atom ([F]) + F[C](F)C1CSCS1,125.9
C-H,FC(F)(F)[C]1CSCS1 + hydrogen atom ([H]),91.4
C-H,FC(F)(F)C1[CH]SCS1 + hydrogen atom ([H]),90.2
C-C,F[C](F)F + [CH]1CSCS1,89.0
C-H,FC(F)(F)C1CS[CH]S1 + hydrogen atom ([H]),88.2

**CC(=O)CC(N)(O)CF**

bond,radicals formed,enthalpy of homolysis (kcal/mol)
C-F,[CH2]C(N)(O)CC(C)=O + fluorine atom ([F]),113.2
O-H,CC(=O)CC(N)([O])CF + hydrogen atom ([H]),109.5
N-H,CC(=O)CC([NH])(O)CF + hydrogen atom ([H]),103.4
C-H,CC(=O)CC(N)(O)[CH]F + hydrogen atom ([H]),101.5
C-H,[CH2]C(=O)CC(N)(O)CF + hydrogen atom ([H]),96.5
C-H,CC(=O)[CH]C(N)(O)CF + hydrogen atom ([H]),95.0
C-O,CC(=O)C[C](N)CF + hydroxyl radical ([OH]),94.6
C-C,CC(=O)C[C](N)O + [CH2]F,87.2
C-C,methyl radical ([CH3]) + NC(O)(CF)C[C]=O,86.6
C-N,CC(=O)C[C](O)CF + amino radical ([NH2]),86.4
C-C,acetyl radical (C[C]=O) + [CH2]C(N)(O)CF,85.6
C-C,[CH2]C(C)=O + N[C](O)CF,82.0

**C=C(C)C=NC(C)=O**

bond,radicals formed,enthalpy of homolysis (kcal/mol)
C-H,[CH]=C(C)C=NC(C)=O + hydrogen atom ([H]),113.0
C-C,C=[C]C + [CH]=NC(C)=O,104.6
C-H,C=C(C)[C]=NC(C)=O + hydrogen atom ([H]),99.6
C-C,C=[C]C=NC(C)=O + methyl radical ([CH3]),98.3
C-H,[CH2]C(=O)N=CC(=C)C + hydrogen atom ([H]),96.8
C-H,[CH2]C(=C)C=NC(C)=O + hydrogen atom ([H]),90.7
C-N,C=C(C)C=[N] + acetyl radical (C[C]=O),77.9
C-C,C=C(C)C=N[C]=O + methyl radical ([CH3]),66.3

**COCNC(=O)C(N)O**

bond,radicals formed,enthalpy of homolysis (kcal/mol)
N-H,COC[N]C(=O)C(N)O + hydrogen atom ([H]),112.1
O-H,COCNC(=O)C(N)[O] + hydrogen atom ([H]),108.5
C-N,COC[NH] + NC(O)[C]=O,103.7
N-H,COCNC(=O)C([NH])O + hydrogen atom ([H]),102.4
C-N,[CH2]OC + [NH]C(=O)C(N)O,100.2
C-H,[CH2]OCNC(=O)C(N)O + hydrogen atom ([H]),96.8
C-H,CO[CH]NC(=O)C(N)O + hydrogen atom ([H]),94.6
C-O,COCNC(=O)[CH]N + hydroxyl radical ([OH]),92.3
C-C,COCN[C]=O + N[CH]O,87.4
C-O,methyl radical ([CH3]) + NC(O)C(=O)NC[O],84.7
C-H,COCNC(=O)[C](N)O + hydrogen atom ([H]),84.5
C-O,methoxy radical (C[O]) + [CH2]NC(=O)C(N)O,82.3
C-N,COCNC(=O)[CH]O + amino radical ([NH2]),79.7

**CPc1ccc(N)cc1**

bond,radicals formed,enthalpy of homolysis (kcal/mol)
C-H,CPc1c[c]c(N)cc1 + hydrogen atom ([H]),112.8
C-H,CPc1[c]cc(N)cc1 + hydrogen atom ([H]),111.7
C-N,CPc1cc[c]cc1 + amino radical ([NH2]),104.7
C-H,[CH2]Pc1ccc(N)cc1 + hydrogen atom ([H]),97.3
N-H,CPc1ccc([NH])cc1 + hydrogen atom ([H]),91.0
C-P,C[PH] + Nc1cc[c]cc1,85.8
P-H,C[P]c1ccc(N)cc1 + hydrogen atom ([H]),75.9
C-P,methyl radical ([CH3]) + Nc1ccc([PH])cc1,67.6

**CC1C2CC12**

bond,radicals formed,enthalpy of homolysis (kcal/mol)
C-H,CC1[C]2CC21 + hydrogen atom ([H]),113.1
C-H,CC1C2[CH]C12 + hydrogen atom ([H]),100.5
C-H,C[C]1C2CC12 + hydrogen atom ([H]),99.1
C-H,[CH2]C1C2CC12 + hydrogen atom ([H]),98.7
C-C,methyl radical ([CH3]) + [CH]1C2CC12,91.0